Conformers (computed, gas phase, atoms numbered as in the SMILES, hydrogens last, ±0.4 kJ/mol)

O=S(=O)(/C=C/[C@]1(NO)CC[C@H]2CCCC[C@@]2(O)O1)c1cccnn1

conformer	shape	energy above the lowest (kJ/mol)
1	O1-S2-C4-C5 0°; C4-C5-C6-N7 103°; C5-C6-N7-O8 -55°; C6-N7-O8-H28 -127°; C15-C16-O17-H42 174°; C5 on C6 equatorial; N7 on C6 axial; C12 on C11 equatorial; C15 on C16 axial; O17 on C16 equatorial; C10 on C11 axial; O17 on C16 axial; O18 on C16 equatorial	0.00
2	O1-S2-C4-C5 125°; C4-C5-C6-N7 -131°; C5-C6-N7-O8 70°; C6-N7-O8-H28 -123°; C15-C16-O17-H42 52°	0.20
3	O1-S2-C4-C5 132°; C4-C5-C6-N7 10°; C5-C6-N7-O8 73°; C6-N7-O8-H28 41°; C15-C16-O17-H42 50°; hydrogen bond O8-H···O18 2.06 Å	1.32
4	O1-S2-C4-C5 -11°; C4-C5-C6-N7 -130°; C5-C6-N7-O8 -173°; C6-N7-O8-H28 127°; C15-C16-O17-H42 53°	1.79
5	O1-S2-C4-C5 -10°; C4-C5-C6-N7 -130°; C5-C6-N7-O8 -173°; C6-N7-O8-H28 127°; C15-C16-O17-H42 53°	1.82

O=S(=O)(/C=C/[C@]1(NO)CC[C@@H]2CCCC[C@]2(O)O1)c1cccnn1

conformer	shape	energy above the lowest (kJ/mol)
1	O1-S2-C4-C5 18°; C4-C5-C6-N7 -108°; C5-C6-N7-O8 -61°; C6-N7-O8-H28 115°; C15-C16-O17-H42 -57°; C5 on C6 equatorial; N7 on C6 axial; C12 on C11 axial; C15 on C16 equatorial; O17 on C16 axial; C10 on C11 equatorial; O17 on C16 equatorial; O18 on C16 axial; hydrogen bond N7-H···O17 2.19 Å	0.00
2	O1-S2-C4-C5 7°; C4-C5-C6-N7 24°; C5-C6-N7-O8 -168°; C6-N7-O8-H28 -54°; C15-C16-O17-H42 -39°; C5 on C6 equatorial; N7 on C6 axial; C12 on C11 axial; C15 on C16 equatorial; O17 on C16 axial; C10 on C11 equatorial; O17 on C16 equatorial; O18 on C16 axial; hydrogen bond O8-H···O17 1.81 Å	0.64
3	O1-S2-C4-C5 -7°; C4-C5-C6-N7 41°; C5-C6-N7-O8 64°; C6-N7-O8-H28 -98°; C15-C16-O17-H42 -82°; hydrogen bond O8-H···N24 2.21 Å	10.70
4	O1-S2-C4-C5 153°; C4-C5-C6-N7 -110°; C5-C6-N7-O8 71°; C6-N7-O8-H28 -98°; C15-C16-O17-H42 -64°	11.32
5	O1-S2-C4-C5 -7°; C4-C5-C6-N7 -123°; C5-C6-N7-O8 56°; C6-N7-O8-H28 87°; C15-C16-O17-H42 -178°	14.67

O=S(=O)(/C=C/[C@]1(NO)CC[C@@H]2CCCC[C@@]2(O)O1)c1cccnn1

conformer	shape	energy above the lowest (kJ/mol)
1	O1-S2-C4-C5 -136°; C4-C5-C6-N7 -73°; C5-C6-N7-O8 64°; C6-N7-O8-H28 -120°; C15-C16-O17-H42 58°; C5 on C6 axial; N7 on C6 equatorial; C12 on C11 equatorial; C15 on C16 equatorial; O17 on C16 axial; C10 on C11 equatorial; O17 on C16 axial; O18 on C16 equatorial; hydrogen bond O17-H···N24 2.04 Å	0.00
2	O1-S2-C4-C5 -142°; C4-C5-C6-N7 16°; C5-C6-N7-O8 179°; C6-N7-O8-H28 126°; C15-C16-O17-H42 56°; C5 on C6 axial; N7 on C6 equatorial; C12 on C11 equatorial; C15 on C16 equatorial; O17 on C16 axial; C10 on C11 equatorial; O17 on C16 axial; O18 on C16 equatorial	13.63
3	O1-S2-C4-C5 -1°; C4-C5-C6-N7 7°; C5-C6-N7-O8 68°; C6-N7-O8-H28 46°; C15-C16-O17-H42 57°; C5 on C6 axial; N7 on C6 equatorial; C12 on C11 equatorial; C15 on C16 equatorial; O17 on C16 axial; C10 on C11 equatorial; O17 on C16 axial; O18 on C16 equatorial; hydrogen bond O8-H···O18 2.11 Å	13.70
4	O1-S2-C4-C5 -138°; C4-C5-C6-N7 103°; C5-C6-N7-O8 46°; C6-N7-O8-H28 106°; C15-C16-O17-H42 54°; C5 on C6 axial; N7 on C6 equatorial; C12 on C11 equatorial; C15 on C16 equatorial; O17 on C16 axial; C10 on C11 equatorial; O17 on C16 axial; O18 on C16 equatorial	14.77
5	O1-S2-C4-C5 0°; C4-C5-C6-N7 -122°; C5-C6-N7-O8 -51°; C6-N7-O8-H28 -124°; C15-C16-O17-H42 56°	16.20

C=C/C=C/N[C@H](C=C)C(C)(C)C

conformer	shape	energy above the lowest (kJ/mol)
1	C1-C2-C3-C4 -180°; C3-C4-N5-C6 -8°; C4-N5-C6-C7 -73°; N5-C6-C7-C8 -8°; N5-C6-C9-C10 -180°	0.00
2	C1-C2-C3-C4 -180°; C3-C4-N5-C6 153°; C4-N5-C6-C7 -76°; N5-C6-C7-C8 -4°; N5-C6-C9-C10 -179°	0.78
3	C1-C2-C3-C4 180°; C3-C4-N5-C6 -17°; C4-N5-C6-C7 -119°; N5-C6-C7-C8 13°; N5-C6-C9-C10 62°	3.70
4	C1-C2-C3-C4 -180°; C3-C4-N5-C6 152°; C4-N5-C6-C7 55°; N5-C6-C7-C8 115°; N5-C6-C9-C10 69°	11.04

C=C/C=C\N[C@H](C=C)C(C)(C)C

conformer	shape	energy above the lowest (kJ/mol)
1	C1-C2-C3-C4 180°; C3-C4-N5-C6 152°; C4-N5-C6-C7 -76°; N5-C6-C7-C8 -4°; N5-C6-C9-C10 179°	0.00
2	C1-C2-C3-C4 27°; C3-C4-N5-C6 153°; C4-N5-C6-C7 -76°; N5-C6-C7-C8 -5°; N5-C6-C9-C10 59°	1.97
3	C1-C2-C3-C4 -178°; C3-C4-N5-C6 -151°; C4-N5-C6-C7 -60°; N5-C6-C7-C8 126°; N5-C6-C9-C10 -57°	2.77
4	C1-C2-C3-C4 27°; C3-C4-N5-C6 154°; C4-N5-C6-C7 -71°; N5-C6-C7-C8 119°; N5-C6-C9-C10 -58°	4.73
5	C1-C2-C3-C4 -174°; C3-C4-N5-C6 35°; C4-N5-C6-C7 -114°; N5-C6-C7-C8 -4°; N5-C6-C9-C10 62°	12.28

Sc1cocc1Cc1ccccc1

conformer	shape	energy above the lowest (kJ/mol)
1	H14-S1-C2-C3 110°; C5-C6-C7-C8 -2°; C6-C7-C8-C9 85°	0.00
2	H14-S1-C2-C3 92°; C5-C6-C7-C8 107°; C6-C7-C8-C9 128°	2.72
3	H14-S1-C2-C3 -99°; C5-C6-C7-C8 -92°; C6-C7-C8-C9 -98°	3.81
4	H14-S1-C2-C3 107°; C5-C6-C7-C8 76°; C6-C7-C8-C9 69°	4.68
5	H14-S1-C2-C3 0°; C5-C6-C7-C8 -2°; C6-C7-C8-C9 -87°	5.82